**Vibrations (computed, isolated molecules, harmonic)**

CCOCN(C[C@@H](c1nnc[nH]1)[C@H](OC)SC)c1cscn1, C13H21N5O2S2:

Frequencies (harmonic, cm-1): 11, 19, 36, 49, 52, 64, 66, 75, 86, 111, 123, 126, 154, 157, 166, 203, 212, 215, 224, 228, 261, 287, 295, 328, 346, 361, 367, 442, 455, 470, 502, 538, 618, 643, 667, 670, 690, 694, 715, 732, 739, 756, 799, 803, 822, 839, 867, 900, 902, 934, 961, 970, 980, 987, 988, 1014, 1021, 1031, 1049, 1060, 1099, 1120, 1127, 1139, 1161, 1162, 1184, 1195, 1216, 1227, 1243, 1251, 1260, 1282, 1312, 1324, 1335, 1345, 1356, 1361, 1362, 1391, 1400, 1415, 1424, 1427, 1442, 1444, 1468, 1471, 1475, 1495, 1498, 1500, 1500, 1502, 1515, 1521, 1523, 1530, 1582, 1594, 3005, 3010, 3012, 3043, 3047, 3048, 3056, 3062, 3067, 3073, 3100, 3117, 3126, 3134, 3136, 3147, 3152, 3235, 3266, 3272, 3459
Zero-point energy: 919 kJ/mol
Entropy at 298.15 K (vibrations below 60 cm^-1 counted as 60): 683.9 J/(mol K)
Rotational constants (GHz): 0.297, 0.171, 0.135

CCOCN(CC)[C@@H](O)n1cnnn1, C7H15N5O2:

Frequencies (harmonic, cm-1): 22, 41, 60, 65, 78, 97, 129, 171, 227, 237, 242, 259, 293, 321, 360, 434, 440, 492, 538, 611, 655, 668, 732, 794, 825, 839, 873, 885, 924, 978, 982, 1006, 1040, 1065, 1081, 1107, 1111, 1118, 1129, 1162, 1185, 1190, 1218, 1231, 1273, 1291, 1311, 1316, 1348, 1388, 1396, 1404, 1416, 1418, 1423, 1444, 1462, 1478, 1494, 1496, 1499, 1509, 1510, 1520, 1528, 1539, 2999, 3019, 3036, 3046, 3047, 3050, 3070, 3090, 3106, 3124, 3131, 3135, 3140, 3313, 3671
Zero-point energy: 642 kJ/mol
Entropy at 298.15 K (vibrations below 60 cm^-1 counted as 60): 509.8 J/(mol K)
Rotational constants (GHz): 0.870, 0.546, 0.409

CCOCN(c1ccc(/C=N/O)cc1C(C)(C)C)C1CC1, C17H26N2O2:

Frequencies (harmonic, cm-1): 25, 40, 51, 61, 65, 73, 92, 104, 111, 124, 142, 155, 181, 218, 238, 251, 256, 269, 290, 292, 309, 330, 331, 355, 366, 388, 403, 409, 418, 427, 451, 463, 512, 545, 556, 624, 638, 668, 697, 746, 784, 792, 824, 841, 846, 849, 864, 922, 925, 948, 951, 959, 962, 970, 975, 978, 987, 988, 1037, 1047, 1050, 1052, 1074, 1098, 1118, 1129, 1139, 1153, 1164, 1168, 1192, 1202, 1223, 1230, 1239, 1245, 1256, 1268, 1281, 1293, 1308, 1309, 1321, 1364, 1388, 1391, 1394, 1406, 1417, 1424, 1442, 1448, 1458, 1464, 1483, 1493, 1499, 1501, 1507, 1509, 1510, 1515, 1523, 1532, 1536, 1540, 1607, 1650, 1682, 2978, 2992, 3010, 3028, 3029, 3034, 3049, 3066, 3095, 3096, 3109, 3113, 3116, 3130, 3134, 3135, 3145, 3150, 3154, 3162, 3176, 3215, 3236, 3241, 3255, 3845
Zero-point energy: 1071 kJ/mol
Entropy at 298.15 K (vibrations below 60 cm^-1 counted as 60): 653.4 J/(mol K)
Rotational constants (GHz): 0.376, 0.195, 0.162